Reaction enthalpies from bond strengths (calculated, isolated molecules, 298.15 K, bond dissociation enthalpies in kcal/mol, ±0.6 kcal/mol)

CS(=O)(=O)N1CCC(Br)CC1=O + Cl (hydrogen chloride) → CS(=O)(=O)N1CCC(Cl)CC1=O + Br (hydrogen bromide): ΔH 1.8 kcal/mol
  broken: C-Br in CS(=O)(=O)N1CCC(Br)CC1=O 69.4, Cl-H in Cl (hydrogen chloride) 103.0
  formed: C-Cl in CS(=O)(=O)N1CCC(Cl)CC1=O 83.4, Br-H in Br (hydrogen bromide) 87.2

CS(=O)(=O)N1CCC(C#N)CC1=O + OO (hydrogen peroxide) → N#CC1CCN(O)C(=O)C1 + CS(=O)(=O)O: ΔH -37.0 kcal/mol
  broken: N-S in CS(=O)(=O)N1CCC(C#N)CC1=O 75.5, O-O in OO (hydrogen peroxide) 50.1
  formed: N-O in N#CC1CCN(O)C(=O)C1 72.2, S-O in CS(=O)(=O)O 90.4